## Enthalpies of isomers (computed, isolated molecules, 298.15 K)

### C7H12N2O2 (±0.2 kcal/mol)

| isomer | enthalpy above the lowest of these (kcal/mol) |
| --- | --- |
| C=C[C@@H](CN)N/C=C\C(=O)O | 0.0 |
| C=C[C@@H](CN)N/C=C/C(=O)O | 3.3 |

### C9H17NO3S2 (±0.2 kcal/mol)

| isomer | enthalpy above the lowest of these (kcal/mol) |
| --- | --- |
| NS(=O)(=O)[C@@]12CCCC[C@H]1OCCSC2 | 0.0 |
| NS(=O)(=O)[C@@]12CCCC[C@@H]1OCCSC2 | 0.2 |

### C13H21N5OS (±0.3 kcal/mol)

| isomer | enthalpy above the lowest of these (kcal/mol) |
| --- | --- |
| OCC[C@@H]1CCN[C@]2(Sc3nccnn3)CNCC[C@@H]12 | 0.0 |
| OCC[C@@H]1CCN[C@]2(Sc3nccnn3)CNCC[C@H]12 | 1.0 |
| OCC[C@@H]1CCN[C@@]2(Sc3nccnn3)CNCC[C@H]12 | 2.4 |
| OCC[C@@H]1CCN[C@@]2(Sc3nccnn3)CNCC[C@@H]12 | 7.5 |

### C12H14O (±0.2 kcal/mol)

| isomer | enthalpy above the lowest of these (kcal/mol) |
| --- | --- |
| C/C=C/[C@@H]1C[C@H]1Oc1ccccc1 | 0.0 |
| C/C=C/[C@@H]1C[C@@H]1Oc1ccccc1 | 0.5 |
| C/C=C\[C@@H]1C[C@H]1Oc1ccccc1 | 0.7 |
| C/C=C\[C@@H]1C[C@@H]1Oc1ccccc1 | 1.6 |

### C8H17N3O8S (±0.3 kcal/mol)

| isomer | enthalpy above the lowest of these (kcal/mol) |
| --- | --- |
| COC(=O)ON([C@@H](O)S(N)(=O)=O)[C@H]1CCO[C@H](OC)N1 | 0.0 |
| COC(=O)ON([C@@H]1CCO[C@@H](OC)N1)[C@@H](O)S(N)(=O)=O | 0.8 |
| COC(=O)ON([C@@H](O)S(N)(=O)=O)[C@H]1CCO[C@@H](OC)N1 | 1.5 |
| COC(=O)ON([C@@H]1CCO[C@H](OC)N1)[C@@H](O)S(N)(=O)=O | 2.8 |

### C7H7ClO2 (±0.2 kcal/mol)

| isomer | enthalpy above the lowest of these (kcal/mol) |
| --- | --- |
| C#C/C=C/C(=O)OCCCl | 0.0 |
| C#C/C=C\C(=O)OCCCl | 2.5 |

### C15H22N4O4S (±1 kcal/mol)

| isomer | enthalpy above the lowest of these (kcal/mol) |
| --- | --- |
| CC(=O)N[C@@H]1NC[C@H](S(C)(=O)=O)CC[C@@H]1NC(=O)c1ccncc1 | 0.0 |
| COC(=O)c1nsnc1NCCC(=O)[C@@H]1CC[C@H]2OCCC[C@@H]2N1 | 16.7 |
| CC(C)(C)NS(=O)(=O)c1ncccc1NC(=O)[C@@]12CC[C@@H]1NCO2 | 30.5 |
| O=S(=O)(Nc1ccnc2c1CCOCC2)[C@@H]1CCO[C@H]2NCN[C@H]21 | 40.2 |
| CS[C@@H]1C[C@@H](C=O)C[C@@H](N)[C@@H](C(=O)Oc2c[nH]nn2)[C@H]2OCC[C@@H]21 | 55.8 |
| CC(=O)N[C@@]1(N)C[C@@H](S(=O)(=O)c2cncc(/C=N\O)c2)[C@H]1C(C)C | 59.4 |
| CNc1onc([C@@H](C)N[C@H](N)S(C)(=O)=O)c1Oc1cccc(C)c1 | 65.4 |
| CC#C[C@@]1([C@@H](OC)c2nn[nH]n2)C[C@H](S)C[C@@H](O)C[C@@H]1C(=O)OC | 91.3 |
| C=C[C@@H]1[C@@](C=C)(/N=C/CCOc2nnc[nH]2)C[C@]1(OC)S(C)(=O)=O | 109.4 |
| O=S(=O)(c1ccnnc1)[C@@]12CC[C@@H]1CNC[C@H](CCO)[C@@H]2/C=N\O | 116.2 |

### C14H16O2 (±0.3 kcal/mol)

| isomer | enthalpy above the lowest of these (kcal/mol) |
| --- | --- |
| O=C(O)Cc1cccc(/C=C/C2CCC2)c1 | 0.0 |
| O=C(O)Cc1cccc(/C=C\C2CCC2)c1 | 0.7 |